Calculated effects of one substituent (isolated molecules, 298.15 K, from a machine-learned potential, ±0.5 kcal/mol)

Bond dissociation enthalpy

| substituent | molecule | product | bond dissociation enthalpy (kcal/mol) |
| --- | --- | --- | --- |
| hydroxymethyl | N#Cc1ccc(CO)cc1 | N#Cc1[c]cc(CO)cc1 + [H] | 114.1 |
| methoxy | COc1ccc(C#N)cc1 | COc1c[c]c(C#N)cc1 + [H] | 114.2 |
| benzyl | N#Cc1ccc(Cc2ccccc2)cc1 | N#Cc1[c]cc(Cc2ccccc2)cc1 + [H] | 114.3 |
| methoxymethyl | COCc1ccc(C#N)cc1 | COCc1c[c]c(C#N)cc1 + [H] | 114.3 |
| ethyl | CCc1ccc(C#N)cc1 | CCc1c[c]c(C#N)cc1 + [H] | 114.3 |
| 4-methoxyphenyl | COc1ccc(-c2ccc(C#N)cc2)cc1 | COc1ccc(-c2c[c]c(C#N)cc2)cc1 + [H] | 114.3 |
| isopropenyl | C=C(C)c1ccc(C#N)cc1 | C=C(C)c1c[c]c(C#N)cc1 + [H] | 114.3 |
| acetoxy | CC(=O)Oc1ccc(C#N)cc1 | CC(=O)Oc1c[c]c(C#N)cc1 + [H] | 114.4 |
| methylthio | CSc1ccc(C#N)cc1 | CSc1c[c]c(C#N)cc1 + [H] | 114.4 |
| 2-thienyl | N#Cc1ccc(-c2cccs2)cc1 | N#Cc1[c]cc(-c2cccs2)cc1 + [H] | 114.5 |
| oxiranyl | N#Cc1ccc(C2CO2)cc1 | N#Cc1[c]cc(C2CO2)cc1 + [H] | 114.5 |
| hydroxy | N#Cc1ccc(O)cc1 | N#Cc1[c]cc(O)cc1 + [H] | 114.5 |
| vinyl | C=Cc1ccc(C#N)cc1 | C=Cc1c[c]c(C#N)cc1 + [H] | 114.5 |
| chloromethyl | N#Cc1ccc(CCl)cc1 | N#Cc1[c]cc(CCl)cc1 + [H] | 114.7 |
| carbamoyl | N#Cc1ccc(C(N)=O)cc1 | N#Cc1[c]cc(C(N)=O)cc1 + [H] | 114.7 |
| methoxycarbonyl | COC(=O)c1ccc(C#N)cc1 | COC(=O)c1c[c]c(C#N)cc1 + [H] | 114.8 |
| cyanomethyl | N#CCc1ccc(C#N)cc1 | N#CCc1c[c]c(C#N)cc1 + [H] | 114.9 |
| fluoro | N#Cc1ccc(F)cc1 | N#Cc1[c]cc(F)cc1 + [H] | 114.9 |
| carboxy | N#Cc1ccc(C(=O)O)cc1 | N#Cc1[c]cc(C(=O)O)cc1 + [H] | 114.9 |
| nitroamino | N#Cc1ccc(N[N+](=O)[O-])cc1 | N#Cc1[c]cc(N[N+](=O)[O-])cc1 + [H] | 115.0 |

| substituent | molecule | product | bond dissociation enthalpy (kcal/mol) |
| --- | --- | --- | --- |
| 4-nitrophenyl | NC(=O)[SiH2]Cc1ccc([N+](=O)[O-])cc1 | NC(=O)[SiH2][CH]c1ccc([N+](=O)[O-])cc1 + [H] | 90.2 |
| methoxy | COC[SiH2]C(N)=O | CO[CH][SiH2]C(N)=O + [H] | 90.5 |
| cyclobutyl | NC(=O)[SiH2]CC1CCC1 | NC(=O)[SiH2][CH]C1CCC1 + [H] | 97.0 |
| benzyl | NC(=O)[SiH2]CCc1ccccc1 | NC(=O)[SiH2][CH]Cc1ccccc1 + [H] | 97.3 |
| allyl | C=CCC[SiH2]C(N)=O | C=CC[CH][SiH2]C(N)=O + [H] | 98.3 |
| H | C[SiH2]C(N)=O | [CH2][SiH2]C(N)=O + [H] | 101.6 |

Proton affinity

| substituent | molecule | product | proton affinity (kcal/mol) |
| --- | --- | --- | --- |
| cyano | Cc1ccc(C#N)nc1 | Cc1ccc(C#N)[nH+]c1 | 211.7 |
| nitro | Cc1ccc([N+](=O)[O-])nc1 | Cc1ccc([N+](=O)[O-])[nH+]c1 | 211.9 |
| trifluoromethyl | Cc1ccc(C(F)(F)F)nc1 | Cc1ccc(C(F)(F)F)[nH+]c1 | 215.1 |
| methylsulfonyl | Cc1ccc(S(C)(=O)=O)nc1 | Cc1ccc(S(C)(=O)=O)[nH+]c1 | 218.0 |
| chloro | Cc1ccc(Cl)nc1 | Cc1ccc(Cl)[nH+]c1 | 218.9 |
| bromo | Cc1ccc(Br)nc1 | Cc1ccc(Br)[nH+]c1 | 219.6 |
| formyl | Cc1ccc(C=O)nc1 | Cc1ccc(C=O)[nH+]c1 | 220.8 |
| carbamoyl | Cc1ccc(C(N)=O)nc1 | Cc1ccc(C(N)=O)[nH+]c1 | 222.9 |
| H | Cc1cccnc1 | Cc1ccc[nH+]c1 | 225.5 |
| methoxy | COc1ccc(C)cn1 | COc1ccc(C)c[nH+]1 | 226.0 |
| methylthio | CSc1ccc(C)cn1 | CSc1ccc(C)c[nH+]1 | 226.3 |
| acetoxy | CC(=O)Oc1ccc(C)cn1 | CC(=O)Oc1ccc(C)c[nH+]1 | 227.7 |
| vinyl | C=Cc1ccc(C)cn1 | C=Cc1ccc(C)c[nH+]1 | 228.3 |
| methoxycarbonyl | COC(=O)c1ccc(C)cn1 | COC(=O)c1ccc(C)c[nH+]1 | 228.3 |
| amino | Cc1ccc(N)nc1 | Cc1ccc(N)[nH+]c1 | 229.5 |
| ethyl | CCc1ccc(C)cn1 | CCc1ccc(C)c[nH+]1 | 230.2 |
| hydroxymethyl | Cc1ccc(CO)nc1 | Cc1ccc(CO)[nH+]c1 | 230.3 |
| isopropyl | Cc1ccc(C(C)C)nc1 | Cc1ccc(C(C)C)[nH+]c1 | 230.9 |
| tert-butyl | Cc1ccc(C(C)(C)C)nc1 | Cc1ccc(C(C)(C)C)[nH+]c1 | 232.3 |
| dimethylamino | Cc1ccc(N(C)C)nc1 | Cc1ccc(N(C)C)[nH+]c1 | 235.5 |